**Conformers (computed, isolated molecules, atoms numbered as in the SMILES, hydrogens last, machine-learned potential, ±0.1 kcal/mol)**

**OCC[C@H]1CCC=C1c1ccc(Cl)cc1**

conformer: shape | relative energy (kcal/mol)
1: H16-O1-C2-C3 -178°; O1-C2-C3-C4 66°; C2-C3-C4-C5 82°; C7-C8-C9-C10 -174° | 0.00
2: H16-O1-C2-C3 177°; O1-C2-C3-C4 -62°; C2-C3-C4-C5 -180°; C7-C8-C9-C10 -151° | 0.39
3: H16-O1-C2-C3 60°; O1-C2-C3-C4 -74°; C2-C3-C4-C5 -56°; C7-C8-C9-C10 -161° | 0.88
4: H16-O1-C2-C3 -82°; O1-C2-C3-C4 66°; C2-C3-C4-C5 77°; C7-C8-C9-C10 5° | 0.96
5: H16-O1-C2-C3 179°; O1-C2-C3-C4 67°; C2-C3-C4-C5 -68°; C7-C8-C9-C10 -158° | 1.11

**CC[C@]12CCCCC[C@H]1[C@H](C(C)C)CC2**

1: C1-C2-C3-C4 -58°; C9-C10-C11-C12 59° | 0.00
2: C1-C2-C3-C4 -56°; C9-C10-C11-C12 -67° | 0.81
3: C1-C2-C3-C4 -57°; C9-C10-C11-C12 63° | 1.23
4: C1-C2-C3-C4 -49°; C9-C10-C11-C12 180° | 1.36
5: C1-C2-C3-C4 -173°; C9-C10-C11-C12 58° | 2.17

**CC[C@]12CCCCC[C@H]1[C@@H](C(C)C)CC2**

1: C1-C2-C3-C4 -57°; C9-C10-C11-C12 -56° | 0.00
2: C1-C2-C3-C4 -180°; C9-C10-C11-C12 -61° | 2.08
3: C1-C2-C3-C4 84°; C9-C10-C11-C12 -56° | 2.61

**CC[C@]12CCCCC[C@@H]1[C@H](C(C)C)CC2**

1: C1-C2-C3-C4 -52°; C9-C10-C11-C12 163° | 0.00
2: C1-C2-C3-C4 -56°; C9-C10-C11-C12 77° | 0.59
3: C1-C2-C3-C4 -62°; C9-C10-C11-C12 67° | 1.66
4: C1-C2-C3-C4 -74°; C9-C10-C11-C12 81° | 2.53
5: C1-C2-C3-C4 -62°; C9-C10-C11-C12 -167° | 3.57